## Reaction enthalpies from bond strengths (computed, gas phase, 298.15 K, bond dissociation enthalpies in kcal/mol, from a machine-learned potential, ±0.5 kcal/mol)

C=CCN1C=CCC1 + BrBr -> C=CCBr + BrN1C=CCC1
Broken: C-N in C=CCN1C=CCC1 51.2, Br-Br in BrBr 46.0
Formed: C-Br in C=CCBr 56.1, N-Br in BrN1C=CCC1 31.3
ΔH = 97.2 - 87.4 = 9.8 kcal/mol